# Heats of reaction, computed (isolated molecules, 298.15 K, machine-learned potential, ±0.6 kcal/mol)

reaction	heat of reaction (kcal/mol)	ΔG (kcal/mol)	log10 K
NC(=O)CCCB(O)O + chlorine (ClCl) ⇌ NC(=O)CC(Cl)CB(O)O + hydrogen chloride (Cl)	-28.5	-28.8	21.1
NC(=O)CCCB(O)O + methane (C) ⇌ CCCCB(O)O + formamide (NC=O)	13.5	9.9	-7.3
NC(=O)CCCB(O)O + water (O) ⇌ ammonia (N) + O=C(O)CCCB(O)O	4.5	3.7	-2.7
NC(=O)CCCB(O)O + methane (C) ⇌ CB(O)O + CCCC(N)=O	4.9	0.3	-0.2
NC(=O)CCCC(N)=O + chlorine (ClCl) ⇌ NC(=O)CCC(Cl)C(N)=O + hydrogen chloride (Cl)	-29.2	-28.3	20.8
NC(=O)CCCC(N)=O + methane (C) ⇌ acetamide (CC(N)=O) + CCCC(N)=O	5.9	1.0	-0.7
NC(=O)CCCC(N)=O + chlorine (ClCl) ⇌ NC(=O)CC(Cl)CC(N)=O + hydrogen chloride (Cl)	-31.0	-30.0	22.0
NC(=O)CCCC(N)=O + methane (C) ⇌ CCCCC(N)=O + formamide (NC=O)	11.7	8.1	-5.9
NC(=O)CCCC1CC1 + chlorine (ClCl) ⇌ NC(=O)CCCC1CC1Cl + hydrogen chloride (Cl)	-28.9	-28.5	20.9
NC(=O)CCCC1CC1 + methane (C) ⇌ CCCCC1CC1 + formamide (NC=O)	9.1	6.4	-4.7
NC(=O)CCCC1CC1 + hydrogen ([H][H]) ⇌ CC(C)CCCC(N)=O	-37.1	-29.6	21.7
NC(=O)CCCC1CC1 + chlorine (ClCl) ⇌ NC(=O)CCCC1(Cl)CC1 + hydrogen chloride (Cl)	-31.5	-30.4	22.3
NC(=O)CCCCCO + methane (C) ⇌ CCC(N)=O + 1-butanol (CCCCO)	3.8	-0.5	0.3
NC(=O)CCCCCO + water (O) ⇌ ammonia (N) + O=C(O)CCCCCO	1.0	1.4	-1.0
NC(=O)CCCCCO + chlorine (ClCl) ⇌ NC(=O)CC(Cl)CCCO + hydrogen chloride (Cl)	-31.3	-31.4	23.0
NC(=O)CCCCCO + methane (C) ⇌ CCCCC(N)=O + ethanol (CCO)	3.2	-0.3	0.2